# Electron affinities of radicals (calculated, isolated molecules, 298.15 K, from a machine-learned potential, ±0.03 eV)

radical,anion,electron affinity (eV)
[C]#CCP(CNC(=O)Nc1ccco1)c1sc(S)nc1SCC#N,[C-]#CCP(CNC(=O)Nc1ccco1)c1sc(S)nc1SCC#N,4.052
C#CCP(C[N]C(=O)Nc1ccco1)c1sc(S)nc1SCC#N,C#CCP(C[N-]C(=O)Nc1ccco1)c1sc(S)nc1SCC#N,3.461
C#CCP(CNC(=O)[N]c1ccco1)c1sc(S)nc1SCC#N,C#CCP(CNC(=O)[N-]c1ccco1)c1sc(S)nc1SCC#N,2.784
C#CCP(CNC(=O)Nc1ccco1)c1sc([S])nc1SCC#N,C#CCP(CNC(=O)Nc1ccco1)c1sc([S-])nc1SCC#N,3.475
C#CCP(CNC(=O)Nc1ccco1)c1sc(S)nc1S[CH]C#N,C#CCP(CNC(=O)Nc1ccco1)c1sc(S)nc1S[CH-]C#N,2.693
Cc1cc2ccc(C([NH])=O)cc2o1,Cc1cc2ccc(C([NH-])=O)cc2o1,3.008
C=CC1[N]C1CCO,C=CC1[N-]C1CCO,1.733
C=CC1NC1CC[O],C=CC1NC1CC[O-],2.302